## Bonds broken and formed (computed, gas phase, 298.15 K, bond dissociation enthalpies in kcal/mol, ±0.5 kcal/mol)

CN(C[N+](=O)[O-])C(=O)CCO + Cl -> O=C(Cl)CCO + CNC[N+](=O)[O-]: ΔH 13.1 kcal/mol
  broken: C-N in CN(C[N+](=O)[O-])C(=O)CCO 96.2, Cl-H in Cl 103.0
  formed: C-Cl in O=C(Cl)CCO 84.6, N-H in CNC[N+](=O)[O-] 101.5

CN(C[N+](=O)[O-])C(=O)CCc1ccccc1 + [H][H] -> CNC[N+](=O)[O-] + O=CCCc1ccccc1: ΔH 8.3 kcal/mol
  broken: N-C in CN(C[N+](=O)[O-])C(=O)CCc1ccccc1 94.8, H-H in [H][H] 104.1
  formed: N-H in CNC[N+](=O)[O-] 101.5, C-H in O=CCCc1ccccc1 89.1

CN(C[N+](=O)[O-])C(=O)CN + [H][H] -> CN(C)C(=O)CN + O=[NH+][O-]: ΔH -3.7 kcal/mol
  broken: C-N in CN(C[N+](=O)[O-])C(=O)CN 54.6, H-H in [H][H] 104.1
  formed: C-H in CN(C)C(=O)CN 92.0, N-H in O=[NH+][O-] 70.4